Computed enthalpies of isomers (isolated molecules, 298.15 K, machine-learned potential, ±0.013 eV)

C10H13N2O2P

| isomer | ΔH relative to the lowest isomer listed (eV) |
| --- | --- |
| CP(C)/C=N\OC(=O)Cc1ccncc1 | 0.000 |
| CP(C)/C=N/OC(=O)Cc1ccncc1 | 0.010 |

C19H22NO2PS

| isomer | ΔH relative to the lowest isomer listed (eV) |
| --- | --- |
| COc1ncccc1[C@@H](O)[C@H](C)c1ccc2csc(P(C)C)c2c1 | 0.000 |
| COc1ncccc1[C@@H](O)[C@@H](C)c1ccc2csc(P(C)C)c2c1 | 0.000 |